# Binding of pairs of molecules (computed, isolated molecules, best geometry found, against the relaxed molecules far apart, from a machine-learned potential, ±0.4 kJ/mol)

pair,energy gained on contact (kJ/mol),closest contact
C=C with CC#N,10,H···N 3.02 Å
C=CC(C)=C=O with CC#N,17,H···N 2.51 Å
C#CCC(=C)C with F,24,C···H 2.16 Å
[C-]#[N+]CCC with NC=O,25,C···H 2.24 Å
O=C[C@@H]1CO1 with F,37,O···H 1.71 Å
CC(=O)S with O=c1cccc[nH]1,40,O···H 1.90 Å
C/N=C/F with F,43,N···H 1.74 Å
O[C@@H](F)Cl with c1ccncc1,52,H···N 1.72 Å